Conformers, computed (gas phase, atoms numbered as in the SMILES, hydrogens last, machine-learned potential, ±0.4 kJ/mol)

**CP(C)[SiH2]OC[Si](C)(C)C**

{"conformer": "1", "shape": "C1-P2-Si4-O5 51°; P2-Si4-O5-C6 -180°; Si4-O5-C6-Si7 -176°; O5-C6-Si7-C8 -180°", "relative_energy_kj_per_mol": 0.0}
{"conformer": "2", "shape": "C1-P2-Si4-O5 -74°; P2-Si4-O5-C6 -64°; Si4-O5-C6-Si7 158°; O5-C6-Si7-C8 -61°", "relative_energy_kj_per_mol": 0.5}
{"conformer": "3", "shape": "C1-P2-Si4-O5 49°; P2-Si4-O5-C6 -173°; Si4-O5-C6-Si7 123°; O5-C6-Si7-C8 -59°", "relative_energy_kj_per_mol": 1.6}
{"conformer": "4", "shape": "C1-P2-Si4-O5 -72°; P2-Si4-O5-C6 179°; Si4-O5-C6-Si7 -174°; O5-C6-Si7-C8 62°", "relative_energy_kj_per_mol": 3.3}

**CN(C)[C@@H]1CSC[C@@H]1C[C@@H](S)[C@]1(N)CC[C@@H](Cl)[C@@H]1N**

{"conformer": "1", "shape": "C1-N2-C4-C5 -58°; C7-C8-C9-C10 76°; C8-C9-C10-S11 78°; C9-C10-S11-H35 55°; C9-C10-C12-N13 64°", "relative_energy_kj_per_mol": 0.0}
{"conformer": "2", "shape": "C1-N2-C4-C5 -171°; C7-C8-C9-C10 163°; C8-C9-C10-S11 107°; C9-C10-S11-H35 -61°; C9-C10-C12-N13 60°", "relative_energy_kj_per_mol": 11.6}
{"conformer": "3", "shape": "C1-N2-C4-C5 -36°; C7-C8-C9-C10 103°; C8-C9-C10-S11 -31°; C9-C10-S11-H35 -161°; C9-C10-C12-N13 -57°", "relative_energy_kj_per_mol": 19.3}
{"conformer": "4", "shape": "C1-N2-C4-C5 -75°; C7-C8-C9-C10 57°; C8-C9-C10-S11 61°; C9-C10-S11-H35 48°; C9-C10-C12-N13 -177°", "relative_energy_kj_per_mol": 20.0}
{"conformer": "5", "shape": "C1-N2-C4-C5 -94°; C7-C8-C9-C10 55°; C8-C9-C10-S11 49°; C9-C10-S11-H35 -167°; C9-C10-C12-N13 62°", "relative_energy_kj_per_mol": 24.6}

**CN(C)[C@@H]1CSC[C@@H]1C[C@H](S)[C@@]1(N)CC[C@H](Cl)[C@@H]1N**

{"conformer": "1", "shape": "C1-N2-C4-C5 -49°; C7-C8-C9-C10 161°; C8-C9-C10-S11 -71°; C9-C10-S11-H35 -46°; C9-C10-C12-N13 62°", "relative_energy_kj_per_mol": 0.0}
{"conformer": "2", "shape": "C1-N2-C4-C5 -171°; C7-C8-C9-C10 167°; C8-C9-C10-S11 -73°; C9-C10-S11-H35 152°; C9-C10-C12-N13 60°", "relative_energy_kj_per_mol": 6.9}
{"conformer": "3", "shape": "C1-N2-C4-C5 -171°; C7-C8-C9-C10 161°; C8-C9-C10-S11 -63°; C9-C10-S11-H35 -43°; C9-C10-C12-N13 -60°", "relative_energy_kj_per_mol": 6.9}
{"conformer": "4", "shape": "C1-N2-C4-C5 -58°; C7-C8-C9-C10 105°; C8-C9-C10-S11 -63°; C9-C10-S11-H35 -49°; C9-C10-C12-N13 -59°", "relative_energy_kj_per_mol": 8.7}
{"conformer": "5", "shape": "C1-N2-C4-C5 -176°; C7-C8-C9-C10 75°; C8-C9-C10-S11 -93°; C9-C10-S11-H35 -67°; C9-C10-C12-N13 176°", "relative_energy_kj_per_mol": 12.3}

**CN(C)[C@@H]1CSC[C@H]1C[C@@H](S)[C@]1(N)CC[C@@H](Cl)[C@@H]1N**

{"conformer": "1", "shape": "C1-N2-C4-C5 -70°; C7-C8-C9-C10 -154°; C8-C9-C10-S11 74°; C9-C10-S11-H35 -161°; C9-C10-C12-N13 -55°; hydrogen bond N19-H···N2 2.16 Å", "relative_energy_kj_per_mol": 0.0}
{"conformer": "2", "shape": "C1-N2-C4-C5 -62°; C7-C8-C9-C10 68°; C8-C9-C10-S11 97°; C9-C10-S11-H35 -35°; C9-C10-C12-N13 61°", "relative_energy_kj_per_mol": 7.9}
{"conformer": "3", "shape": "C1-N2-C4-C5 55°; C7-C8-C9-C10 -153°; C8-C9-C10-S11 74°; C9-C10-S11-H35 -161°; C9-C10-C12-N13 -55°; hydrogen bond N19-H···N2 2.19 Å", "relative_energy_kj_per_mol": 8.4}
{"conformer": "4", "shape": "C1-N2-C4-C5 55°; C7-C8-C9-C10 -155°; C8-C9-C10-S11 73°; C9-C10-S11-H35 57°; C9-C10-C12-N13 -43°", "relative_energy_kj_per_mol": 9.1}
{"conformer": "5", "shape": "C1-N2-C4-C5 56°; C7-C8-C9-C10 -160°; C8-C9-C10-S11 67°; C9-C10-S11-H35 53°; C9-C10-C12-N13 62°", "relative_energy_kj_per_mol": 10.7}

**CC(C)C[C@@H](C)C(=O)NCC=O**

{"conformer": "1", "shape": "C1-C2-C4-C5 176°; C2-C4-C5-C6 -179°; C4-C5-C7-O8 -56°; C5-C7-N9-C10 179°; C7-N9-C10-C11 -179°", "relative_energy_kj_per_mol": 0.0}
{"conformer": "2", "shape": "C1-C2-C4-C5 -180°; C2-C4-C5-C6 60°; C4-C5-C7-O8 -72°; C5-C7-N9-C10 -177°; C7-N9-C10-C11 178°", "relative_energy_kj_per_mol": 3.9}
{"conformer": "3", "shape": "C1-C2-C4-C5 179°; C2-C4-C5-C6 -177°; C4-C5-C7-O8 111°; C5-C7-N9-C10 180°; C7-N9-C10-C11 178°", "relative_energy_kj_per_mol": 4.3}
{"conformer": "4", "shape": "C1-C2-C4-C5 57°; C2-C4-C5-C6 58°; C4-C5-C7-O8 69°; C5-C7-N9-C10 177°; C7-N9-C10-C11 -179°", "relative_energy_kj_per_mol": 6.7}
{"conformer": "5", "shape": "C1-C2-C4-C5 176°; C2-C4-C5-C6 -53°; C4-C5-C7-O8 -125°; C5-C7-N9-C10 -177°; C7-N9-C10-C11 173°", "relative_energy_kj_per_mol": 9.0}

**CCOc1ccc(CCl)c(SC)c1C(C)(C)C**

{"conformer": "1", "shape": "C1-C2-O3-C4 -179°; C2-O3-C4-C5 0°; C6-C7-C8-Cl9 92°; C7-C10-S11-C12 99°; C10-C13-C14-C15 116°", "relative_energy_kj_per_mol": 0.0}
{"conformer": "2", "shape": "C1-C2-O3-C4 -179°; C2-O3-C4-C5 1°; C6-C7-C8-Cl9 79°; C7-C10-S11-C12 82°; C10-C13-C14-C15 73°", "relative_energy_kj_per_mol": 1.2}
{"conformer": "3", "shape": "C1-C2-O3-C4 61°; C2-O3-C4-C5 55°; C6-C7-C8-Cl9 72°; C7-C10-S11-C12 75°; C10-C13-C14-C15 58°", "relative_energy_kj_per_mol": 10.8}